Distorted molecules, calculated positions (nm), displacements from the relaxed shape (nm), forces (kJ/mol/nm, ±9) and work on the way back, half of force times distance (kJ/mol). Atoms in the order of the SMILES, hydrogens last

Cc1ccc(-c2ccc(O)cc2)cc1

atom x y z dx dy dz Fx Fy Fz work
C1 0.4131 -0.0431 0.2058 0.0000 0.0000 0.0000 12 -21 -18 0.0
C2 0.2786 -0.0296 0.1403 0.0000 0.0000 0.0000 -6 14 8 0.0
C3 0.2294 -0.1281 0.0550 0.0000 0.0000 0.0000 24 -15 -7 0.0
C4 0.1062 -0.1141 -0.0076 0.0000 0.0000 0.0000 -21 -10 -15 0.0
C5 0.0276 -0.0006 0.0132 0.0000 0.0000 0.0000 -85 -190 -5 0.0
C6 -0.1038 0.0144 -0.0527 0.0000 0.0000 0.0000 701 2124 -113 0.0
C7 -0.1469 0.1387 -0.1001 0.0000 0.0000 0.0000 180 410 -7 0.0
C8 -0.2699 0.1539 -0.1622 0.0000 0.0000 0.0000 4 28 -9 0.0
C9 -0.3530 0.0435 -0.1782 0.0000 0.0000 0.0000 -370 127 -199 0.0
O10 -0.4729 0.0636 -0.2400 0.0000 0.0000 0.0000 -26 55 -19 0.0
C11 -0.3124 -0.0810 -0.1318 0.0000 0.0000 0.0000 -1780 981 -1079 0.0
C12 -0.1918 -0.0852 -0.0735 -0.0029 0.0097 -0.0039 1892 -5729 2219 34.9
C13 0.0768 0.0982 0.0989 0.0000 0.0000 0.0000 -55 26 3 0.0
C14 0.1999 0.0837 0.1613 0.0000 0.0000 0.0000 22 9 4 0.0
H15 0.4117 -0.0030 0.3070 0.0000 0.0000 0.0000 -3 1 6 0.0
H16 0.4441 -0.1474 0.2109 0.0000 0.0000 0.0000 -11 20 -1 0.0
H17 0.4892 0.0114 0.1498 0.0000 0.0000 0.0000 -4 -3 4 0.0
H18 0.2886 -0.2169 0.0367 0.0000 0.0000 0.0000 -6 2 2 0.0
H19 0.0714 -0.1913 -0.0750 0.0000 0.0000 0.0000 -5 0 8 0.0
H20 -0.0821 0.2247 -0.0901 0.0000 0.0000 0.0000 -9 67 -20 0.0
H21 -0.3022 0.2499 -0.1996 0.0000 0.0000 0.0000 -1 -12 4 0.0
H22 -0.5199 -0.0199 -0.2448 0.0000 0.0000 0.0000 8 6 0 0.0
H23 -0.3774 -0.1670 -0.1431 0.0000 0.0000 0.0000 195 -17 94 0.0
H24 -0.1593 -0.1919 -0.0321 0.0000 0.0000 0.0000 -645 2147 -842 0.0
H25 0.0167 0.1859 0.1192 0.0000 0.0000 0.0000 6 -8 -5 0.0
H26 0.2352 0.1612 0.2283 0.0000 0.0000 0.0000 -11 -9 -12 0.0

Sum of the work: 34.9 kJ/mol. Energy above the relaxed shape: 36.4 kJ/mol

C/C(=C/C1CCC1)CN

atom x y z dx dy dz Fx Fy Fz work
C1 -0.1177 0.2595 -0.0891 -0.0095 0.0068 0.0000 7097 -2084 -40 40.8
C2 -0.0572 0.1230 -0.0025 0.0127 -0.0086 0.0065 -2934 4515 -1069 41.5
C3 -0.0181 0.0142 -0.0644 0.0027 -0.0079 0.0042 -1901 6691 -7397 44.5
C4 0.0120 -0.1035 -0.0174 -0.0121 0.0012 -0.0122 5330 -6286 6675 76.7
C5 -0.0337 -0.2413 -0.0453 0.0001 -0.0027 0.0126 720 311 -7516 47.7
C6 0.1028 -0.3066 -0.0407 -0.0027 -0.0047 -0.0023 844 1335 61 4.3
C7 0.1648 -0.1533 -0.0355 0.0004 0.0060 0.0071 -6107 -3381 -6407 34.1
C8 -0.0831 0.1481 0.1430 0.0045 0.0032 0.0028 -1116 -5426 -2199 14.3
N9 0.0057 0.2252 0.2062 -0.0098 0.0007 -0.0014 6109 -4206 4137 34.3
H10 -0.0934 0.2292 -0.1939 -0.0051 -0.0091 0.0012 6 749 615 3.1
H11 -0.0551 0.3529 -0.0568 -0.0022 0.0119 -0.0006 -1266 -1587 -715 7.8
H12 -0.2160 0.2755 -0.0866 -0.0017 0.0004 -0.0100 -3754 360 849 1.0
H13 -0.0076 0.0344 -0.1923 0.0027 0.0101 -0.0153 -329 -903 3347 30.6
H14 0.0208 -0.0993 0.0970 0.0061 0.0023 -0.0062 -852 176 -914 -0.4
H15 -0.0624 -0.2478 -0.1694 -0.0040 -0.0179 -0.0055 529 472 2787 12.9
H16 -0.1192 -0.2773 -0.0078 -0.0005 0.0042 -0.0027 -2717 -1420 2028 5.0
H17 0.1133 -0.3483 0.0554 -0.0020 -0.0028 -0.0056 574 -916 1040 2.2
H18 0.1364 -0.3775 -0.1223 -0.0036 -0.0038 -0.0100 -502 988 1025 6.1
H19 0.1910 -0.1343 -0.1396 0.0009 -0.0038 0.0050 424 364 137 0.2
H20 0.2348 -0.1377 0.0269 -0.0128 -0.0026 0.0036 4562 1468 4412 23.2
H21 -0.1764 0.1905 0.1522 0.0073 -0.0019 -0.0085 -2138 926 124 9.2
H22 -0.0966 0.0428 0.1816 -0.0061 -0.0044 -0.0062 390 1034 595 5.3
H23 0.0053 0.3102 0.1777 -0.0082 -0.0098 0.0034 -561 6874 -2062 34.9
H24 0.1101 0.2003 0.1886 0.0032 0.0122 0.0050 -2411 -53 488 3.0

Sum of the work: 482.4 kJ/mol. Energy above the relaxed shape: 486.4 kJ/mol

N/C=C/[C@H]1C[C@@H]1C(F)F

atom x y z dx dy dz Fx Fy Fz work
N1 -0.2007 -0.1411 0.2393 0.0000 0.0000 0.0000 29 -20 -41 0.0
C2 -0.1566 -0.0641 0.1315 0.0000 0.0000 0.0000 17 14 5 0.0
C3 -0.0633 -0.1004 0.0430 0.0000 0.0000 0.0000 187 -28 47 0.0
C4 -0.0109 -0.0114 -0.0630 0.0000 0.0000 0.0000 -865 -485 -761 0.0
C5 -0.0085 0.1379 -0.0465 0.0000 0.0000 0.0000 -886 730 -596 0.0
C6 0.1153 0.0613 -0.0515 -0.0047 0.0012 -0.0097 2749 -705 5070 31.5
C7 0.2174 0.0715 -0.1539 0.0000 0.0000 0.0000 113 49 -1183 0.0
F8 0.1531 0.0895 -0.2727 0.0000 0.0000 0.0000 186 86 -589 0.0
F9 0.2895 -0.0436 -0.1656 0.0000 0.0000 0.0000 -75 59 128 0.0
H10 -0.2973 -0.1268 0.2632 0.0000 0.0000 0.0000 -26 5 2 0.0
H11 -0.1795 -0.2393 0.2312 0.0000 0.0000 0.0000 -2 22 4 0.0
H12 -0.2002 0.0349 0.1274 0.0000 0.0000 0.0000 4 4 -3 0.0
H13 -0.0218 -0.2006 0.0478 0.0000 0.0000 0.0000 2 -3 3 0.0
H14 -0.0263 -0.0451 -0.1647 0.0000 0.0000 0.0000 -312 -14 -36 0.0
H15 -0.0432 0.1800 0.0466 0.0000 0.0000 0.0000 204 -3 21 0.0
H16 -0.0271 0.1975 -0.1345 0.0000 0.0000 0.0000 -300 18 -13 0.0
H17 0.1668 0.0479 0.0548 0.0000 0.0000 0.0000 -984 277 -2173 0.0
H18 0.2885 0.1532 -0.1423 0.0000 0.0000 0.0000 -44 -4 115 0.0

Sum of the work: 31.5 kJ/mol. Energy above the relaxed shape: 32.9 kJ/mol

C/N=C(\CCl)c1ccc(F)cc1

atom x y z dx dy dz Fx Fy Fz work
C1 -0.1896 0.0144 -0.2644 0.0023 -0.0001 0.0008 -938 -678 -368 1.2
N2 -0.0976 -0.0420 -0.1646 0.0003 -0.0043 0.0026 -726 745 -955 3.0
C3 -0.0622 0.0375 -0.0719 -0.0023 0.0006 -0.0009 1088 -1367 757 2.0
C4 -0.1062 0.1780 -0.0539 -0.0023 -0.0023 0.0002 1134 1555 -220 3.1
Cl5 -0.2479 0.1923 0.0490 0.0033 0.0031 0.0015 -590 -87 333 0.9
C6 0.0358 -0.0214 0.0255 0.0017 -0.0025 -0.0039 -1489 2773 1551 7.8
C7 0.1034 -0.1350 -0.0002 0.0007 0.0024 -0.0012 866 -1378 -150 1.3
C8 0.1902 -0.1882 0.0928 0.0000 0.0045 -0.0002 1170 -1573 1026 3.6
C9 0.2071 -0.1279 0.2183 -0.0006 0.0006 0.0038 453 -651 -982 2.2
F10 0.2918 -0.1812 0.3105 -0.0002 0.0009 0.0063 -562 262 -658 1.9
C11 0.1412 -0.0111 0.2455 -0.0001 0.0008 -0.0011 -182 378 1404 0.6
C12 0.0523 0.0403 0.1527 -0.0022 -0.0026 -0.0001 82 439 -596 0.6
H13 -0.2781 0.0647 -0.2184 0.0002 0.0023 0.0003 594 -408 -275 0.5
H14 -0.1396 0.0875 -0.3291 0.0035 0.0005 0.0018 22 -173 116 -0.1
H15 -0.2270 -0.0689 -0.3294 -0.0001 -0.0012 -0.0026 335 770 585 1.2
H16 -0.0263 0.2409 -0.0045 0.0016 0.0006 0.0007 -805 -782 -699 1.1
H17 -0.1316 0.2230 -0.1511 -0.0026 -0.0022 -0.0016 138 -123 461 0.4
H18 0.0875 -0.1871 -0.0919 0.0019 -0.0019 0.0025 -35 -135 -499 0.5
H19 0.2436 -0.2846 0.0737 -0.0006 -0.0007 0.0013 -496 1008 95 0.1
H20 0.1554 0.0324 0.3457 -0.0017 -0.0018 0.0027 -169 -28 -658 0.7
H21 0.0004 0.1332 0.1799 -0.0002 0.0002 0.0011 112 -551 -265 0.2

Sum of the work: 32.8 kJ/mol. Energy above the relaxed shape: 33.0 kJ/mol